Computed conformers (gas phase, atoms numbered as in the SMILES, hydrogens last, from a machine-learned potential, ±0.4 kJ/mol)

C=C/C=C/C=N/Br:

conformer	shape	relative energy (kJ/mol)
1	C1-C2-C3-C4 -180°; C3-C4-C5-N6 180°	0.0
2	C1-C2-C3-C4 180°; C3-C4-C5-N6 -1°	11.8
3	C1-C2-C3-C4 28°; C3-C4-C5-N6 179°	12.7
4	C1-C2-C3-C4 29°; C3-C4-C5-N6 14°	25.0

C=C/C=C/C=N\Br:

conformer	shape	relative energy (kJ/mol)
1	C1-C2-C3-C4 -180°; C3-C4-C5-N6 -180°	0.0
2	C1-C2-C3-C4 27°; C3-C4-C5-N6 179°	12.4
3	C1-C2-C3-C4 179°; C3-C4-C5-N6 -32°	20.7

C=C/C=C\C=N\Br:

conformer	shape	relative energy (kJ/mol)
1	C1-C2-C3-C4 180°; C3-C4-C5-N6 -180°	0.0
2	C1-C2-C3-C4 -180°; C3-C4-C5-N6 -1°	9.0
3	C1-C2-C3-C4 44°; C3-C4-C5-N6 -173°	11.5

C=C/C=C/C=N/C(F)(F)F:

conformer	shape	relative energy (kJ/mol)
1	C1-C2-C3-C4 180°; C3-C4-C5-N6 180°; C5-N6-C7-F8 -180°	0.0
2	C1-C2-C3-C4 -26°; C3-C4-C5-N6 -178°; C5-N6-C7-F8 -120°	8.5
3	C1-C2-C3-C4 -180°; C3-C4-C5-N6 0°; C5-N6-C7-F8 180°	9.6
4	C1-C2-C3-C4 30°; C3-C4-C5-N6 3°; C5-N6-C7-F8 180°	23.1

C=C/C=C/C=N\C(F)(F)F:

conformer	shape	relative energy (kJ/mol)
1	C1-C2-C3-C4 -180°; C3-C4-C5-N6 180°; C5-N6-C7-F8 180°	0.0
2	C1-C2-C3-C4 25°; C3-C4-C5-N6 180°; C5-N6-C7-F8 61°	12.3
3	C1-C2-C3-C4 -179°; C3-C4-C5-N6 32°; C5-N6-C7-F8 163°	23.7

C=C/C=C\C=N/C(F)(F)F:

conformer	shape	relative energy (kJ/mol)
1	C1-C2-C3-C4 180°; C3-C4-C5-N6 180°; C5-N6-C7-F8 -61°	0.0
2	C1-C2-C3-C4 42°; C3-C4-C5-N6 -168°; C5-N6-C7-F8 174°	10.7